Isomers (calculated, gas phase, 298.15 K)

**C7H10N2O3S (±2 kJ/mol)**

isomer: ΔH relative to the lowest isomer listed (kJ/mol)
- CS(=O)(=O)c1cc(CCO)cnn1: 81
- CS(=O)(=O)c1cnc(CCO)cn1: 0
- NS(=O)(=O)c1noc2c1CCCC2: 47

**C10H12O3S (±1 kJ/mol)**

- COc1ccc(/C=C/S(C)(=O)=O)cc1: 0
- COc1ccc(/C=C\S(C)(=O)=O)cc1: 19

**C15H26N2O2 (±1.2 kJ/mol)**

- CN[C@@H]1CCC[C@@](NC(C)=O)([C@](C)(C=O)C2CC2)C1: 7
- CN[C@@H]1CCC[C@](NC(C)=O)([C@](C)(C=O)C2CC2)C1: 0
- CN[C@@H]1CCC[C@](NC(C)=O)([C@@](C)(C=O)C2CC2)C1: 6
- CN[C@@H]1CCC[C@@](NC(C)=O)([C@@](C)(C=O)C2CC2)C1: 14